Electron affinities of radicals (computed, gas phase, 298.15 K, ±2 kJ/mol):

radical	anion	electron affinity (kJ/mol)
[CH2]C(=O)CC=NCCC	[CH2-]C(=O)CC=NCCC	203
CCCN=C[CH]C(C)=O	CCCN=C[CH-]C(C)=O	220
CCCN=C[CH]C#N	CCCN=C[CH-]C#N	229